# Computed interaction energies of C#C/C=C/P and OC=O, P···H (gas phase, molecules kept rigid in the shapes that they have in contact, zero with the same shapes far apart, ±0.4 kJ/mol)

distance (Å)  interaction energy (kJ/mol)
2.04          -12.6
2.24          -24.0
2.44          -26.5
2.64          -25.0
2.84          -21.9
3.14          -16.8
3.44          -12.4
3.94          -7.4
4.44          -4.5
5.44          -1.8
6.44          -0.7
8.44          -0.2